Conformers, computed (isolated molecules, atoms numbered as in the SMILES, hydrogens last, ±0.004 eV)

c1csc([C@H]2N[C@H]2[C@@H]2CO2)c1

| conformer | shape | ΔE (eV) |
| --- | --- | --- |
| 1 | S3-C4-C5-N6 9°; N6-C7-C8-C9 -9° | 0.000 |
| 2 | S3-C4-C5-N6 -162°; N6-C7-C8-C9 -3° | 0.006 |
| 3 | S3-C4-C5-N6 48°; N6-C7-C8-C9 -125° | 0.030 |
| 4 | S3-C4-C5-N6 62°; N6-C7-C8-C9 -120° | 0.065 |
| 5 | S3-C4-C5-N6 -147°; N6-C7-C8-C9 -114° | 0.074 |

c1csc([C@H]2N[C@@H]2[C@@H]2CO2)c1

| conformer | shape | ΔE (eV) |
| --- | --- | --- |
| 1 | S3-C4-C5-N6 79°; N6-C7-C8-C9 -92° | 0.000 |
| 2 | S3-C4-C5-N6 129°; N6-C7-C8-C9 -90° | 0.018 |
| 3 | S3-C4-C5-N6 -127°; N6-C7-C8-C9 -54° | 0.026 |